# Calculated bond lengths and angles (isolated molecules, atoms numbered as in the SMILES, hydrogens last)

## C#CC/N=C/C=C\B(O)O

bond	length (Å)
C1#C2	1.205
C2-C3	1.465
C3-N4	1.458
N4=C5	1.277
C5-C6	1.461
C6=C7	1.347
C7-B8	1.561
B8-O9	1.369
B8-O10	1.361

angle	value (degrees)
C1-C2-C3	178.7
C2-C3-N4	117.4
C3-N4-C5	118.9
N4-C5-C6	118.1
C5-C6-C7	125.7
C6-C7-B8	128.6
C7-B8-O9	121.0
C7-B8-O10	122.0
O9-B8-O10	117.0

## C#CC/N=C\C=C\B(O)O

bond	length (Å)
C1#C2	1.205
C2-C3	1.463
C3-N4	1.469
N4=C5	1.277
C5-C6	1.464
C6=C7	1.344
C7-B8	1.563
B8-O9	1.358
B8-O10	1.365

angle	value (degrees)
C1-C2-C3	178.8
C2-C3-N4	112.8
C3-N4-C5	117.9
N4-C5-C6	128.5
C5-C6-C7	121.8
C6-C7-B8	124.1
C7-B8-O9	117.8
C7-B8-O10	123.8
O9-B8-O10	118.4

## CC(=O)CN(C)/C=C/C(F)(F)F

bond	length (Å)
C1-C2	1.506
C2=O3	1.208
C2-C4	1.527
C4-N5	1.436
N5-C6	1.447
N5-C7	1.367
C7=C8	1.342
C8-C9	1.478
C9-F10	1.344
C9-F11	1.347
C9-F12	1.341

angle	value (degrees)
C1-C2-O3	123.0
C1-C2-C4	116.0
O3-C2-C4	121.0
C2-C4-N5	114.5
C4-N5-C6	117.3
C4-N5-C7	117.9
C6-N5-C7	118.2
N5-C7-C8	126.2
C7-C8-C9	121.2
C8-C9-F10	112.0
C8-C9-F11	112.2
C8-C9-F12	113.1
F10-C9-F11	105.6
F10-C9-F12	106.9